Reaction enthalpies from bond strengths, computed (isolated molecules, 298.15 K, bond dissociation enthalpies in kcal/mol, machine-learned potential, ±0.6 kcal/mol)

C=CC([SiH3])OC(=O)Cc1ccc(Cl)cc1 + hydrogen bromide, Br -> C=CBr + O=C(Cc1ccc(Cl)cc1)OC[SiH3]
Broken: C-C in C=CC([SiH3])OC(=O)Cc1ccc(Cl)cc1 95.5, Br-H in hydrogen bromide, Br 87.2
Formed: C-Br in C=CBr 79.8, C-H in O=C(Cc1ccc(Cl)cc1)OC[SiH3] 93.6
ΔH = 182.7 - 173.4 = 9.3 kcal/mol

O=C(O)C(CO)CO + chloromethane, CCl -> COCC(CO)C(=O)O + hydrogen chloride, Cl
Broken: O-H in O=C(O)C(CO)CO 107.9, C-Cl in chloromethane, CCl 83.6
Formed: O-C in COCC(CO)C(=O)O 84.3, H-Cl in hydrogen chloride, Cl 103.0
ΔH = 191.5 - 187.3 = 4.2 kcal/mol